Conformers, computed (isolated molecules, atoms numbered as in the SMILES, hydrogens last, ±0.1 kcal/mol)

C=C[C@H](C[C@H](C=C)[N+](=O)[O-])c1ccccc1

conformer: shape | relative energy (kcal/mol)
1: C1-C2-C3-C4 2°; C2-C3-C4-C5 178°; C3-C4-C5-C6 -66°; C4-C5-C6-C7 124°; C4-C5-N8-O9 -112° | 0.00
2: C1-C2-C3-C4 -110°; C2-C3-C4-C5 63°; C3-C4-C5-C6 180°; C4-C5-C6-C7 121°; C4-C5-N8-O9 58° | 0.09
3: C1-C2-C3-C4 14°; C2-C3-C4-C5 68°; C3-C4-C5-C6 -180°; C4-C5-C6-C7 122°; C4-C5-N8-O9 60° | 0.72
4: C1-C2-C3-C4 -110°; C2-C3-C4-C5 63°; C3-C4-C5-C6 -179°; C4-C5-C6-C7 0°; C4-C5-N8-O9 37° | 1.22
5: C1-C2-C3-C4 6°; C2-C3-C4-C5 172°; C3-C4-C5-C6 70°; C4-C5-C6-C7 113°; C4-C5-N8-O9 104° | 1.97

C=C[C@H](C[C@H](C=C)C(=C)C)[Si](C)(C)C

1: C1-C2-C3-C4 -131°; C2-C3-C4-C5 63°; C3-C4-C5-C6 -173°; C4-C5-C6-C7 121°; C4-C5-C8-C9 28° | 0.00
2: C1-C2-C3-C4 23°; C2-C3-C4-C5 67°; C3-C4-C5-C6 -179°; C4-C5-C6-C7 118°; C4-C5-C8-C9 -120° | 0.16
3: C1-C2-C3-C4 22°; C2-C3-C4-C5 66°; C3-C4-C5-C6 -179°; C4-C5-C6-C7 -1°; C4-C5-C8-C9 75° | 1.58
4: C1-C2-C3-C4 -125°; C2-C3-C4-C5 171°; C3-C4-C5-C6 -65°; C4-C5-C6-C7 128°; C4-C5-C8-C9 -114° | 2.27
5: C1-C2-C3-C4 -144°; C2-C3-C4-C5 76°; C3-C4-C5-C6 -69°; C4-C5-C6-C7 128°; C4-C5-C8-C9 21° | 2.53

C=C[C@@H](C[C@H](C=C)[Si](C)(C)C)C(C)C

1: C1-C2-C3-C4 119°; C2-C3-C4-C5 -67°; C3-C4-C5-C6 -65°; C4-C5-C6-C7 131°; C4-C5-Si8-C9 -61° | 0.00
2: C1-C2-C3-C4 111°; C2-C3-C4-C5 -68°; C3-C4-C5-C6 -70°; C4-C5-C6-C7 -20°; C4-C5-Si8-C9 54° | 0.35
3: C1-C2-C3-C4 117°; C2-C3-C4-C5 -68°; C3-C4-C5-C6 -64°; C4-C5-C6-C7 133°; C4-C5-Si8-C9 67° | 0.47
4: C1-C2-C3-C4 103°; C2-C3-C4-C5 73°; C3-C4-C5-C6 -68°; C4-C5-C6-C7 138°; C4-C5-Si8-C9 -176° | 1.47
5: C1-C2-C3-C4 -8°; C2-C3-C4-C5 -177°; C3-C4-C5-C6 -178°; C4-C5-C6-C7 124°; C4-C5-Si8-C9 -81° | 2.62